Reaction energies (calculated, gas phase, 298.15 K, from a machine-learned potential, ±0.6 kcal/mol):

reaction	type	heat of reaction (kcal/mol)	ΔG (kcal/mol)
N#CCC1CCCO1 + chlorine, ClCl = N#CCC1OCCC1Cl + hydrogen chloride, Cl	chlorination of a saturated carbon	-29.6	-28.9
NC(=O)C1CCCO1 + methane, C = CC1CCCO1 + formamide, NC=O	exchange of groups with methane	9.4	6.8
O=C(O)CC1CCCO1 + chlorine, ClCl = O=C(O)CC1CC(Cl)CO1 + hydrogen chloride, Cl	chlorination of a saturated carbon	-30.1	-30.2